Conformers (computed, isolated molecules, atoms numbered as in the SMILES, hydrogens last, ±0.1 kcal/mol)

COC[C@H](O)/C=C\C(=O)CF:

conformer	shape	energy above the lowest (kcal/mol)
1	C1-O2-C3-C4 -83°; O2-C3-C4-O5 -55°; C3-C4-O5-H18 40°; C3-C4-C6-C7 -84°; C6-C7-C8-O9 13°; hydrogen bond O5-H···O2 2.23 Å	0.00
2	C1-O2-C3-C4 -174°; O2-C3-C4-O5 56°; C3-C4-O5-H18 -41°; C3-C4-C6-C7 -87°; C6-C7-C8-O9 14°; hydrogen bond O5-H···O2 2.20 Å	0.31
3	C1-O2-C3-C4 -179°; O2-C3-C4-O5 -179°; C3-C4-O5-H18 168°; C3-C4-C6-C7 -173°; C6-C7-C8-O9 -16°; hydrogen bond O5-H···O9 1.95 Å	0.38
4	C1-O2-C3-C4 80°; O2-C3-C4-O5 178°; C3-C4-O5-H18 168°; C3-C4-C6-C7 -175°; C6-C7-C8-O9 -14°; hydrogen bond O5-H···O9 1.95 Å	1.39
5	C1-O2-C3-C4 -180°; O2-C3-C4-O5 -175°; C3-C4-O5-H18 -67°; C3-C4-C6-C7 85°; C6-C7-C8-O9 -1°; hydrogen bond O5-H···O9 1.80 Å	1.57

COC[C@H](O)/C=C/C(=O)OC(F)(F)F:

conformer	shape	energy above the lowest (kcal/mol)
1	C1-O2-C3-C4 176°; O2-C3-C4-O5 -58°; C3-C4-O5-H21 47°; C3-C4-C6-C7 121°; C6-C7-C8-O9 2°; hydrogen bond O5-H···O2 2.23 Å	0.00
2	C1-O2-C3-C4 174°; O2-C3-C4-O5 -59°; C3-C4-O5-H21 47°; C3-C4-C6-C7 118°; C6-C7-C8-O9 178°; hydrogen bond O5-H···O2 2.25 Å	0.42
3	C1-O2-C3-C4 -176°; O2-C3-C4-O5 57°; C3-C4-O5-H21 -44°; C3-C4-C6-C7 -115°; C6-C7-C8-O9 0°; hydrogen bond O5-H···O2 2.22 Å	2.05
4	C1-O2-C3-C4 100°; O2-C3-C4-O5 53°; C3-C4-O5-H21 -40°; C3-C4-C6-C7 124°; C6-C7-C8-O9 2°; hydrogen bond O5-H···O2 2.20 Å	2.17
5	C1-O2-C3-C4 -176°; O2-C3-C4-O5 57°; C3-C4-O5-H21 -44°; C3-C4-C6-C7 -117°; C6-C7-C8-O9 -180°; hydrogen bond O5-H···O2 2.22 Å	2.17